Geometry, computed (isolated molecules, Å, at the energy minimum):

31
C9H18N2O2
H -1.230 1.100 -1.185
O 0.378 -0.668 -2.242
C -1.645 0.242 2.766
C 0.598 0.025 -1.025
O -1.510 0.839 4.059
H -0.940 -0.962 0.062
H 1.205 -1.497 -4.585
C 1.020 -2.278 -3.850
H 2.296 -1.410 -2.342
C 0.102 2.172 0.137
H -2.386 0.954 4.432
H 0.276 1.993 2.268
C -0.173 1.434 1.437
C -0.167 1.330 -1.103
H -0.010 -2.612 -3.954
C 0.333 -0.008 1.497
N -0.496 -0.616 2.553
H -0.487 3.091 0.111
H 1.090 -2.542 -1.718
N -1.597 1.187 1.676
C 1.260 -1.752 -2.455
H 0.630 -1.729 0.262
H -2.112 2.027 1.904
H -2.585 -0.311 2.745
H 1.385 -0.041 1.785
H 0.002 -0.681 3.429
H 0.129 1.871 -2.002
C 0.126 -0.765 0.185
H 1.152 2.480 0.142
H 1.682 -3.118 -4.057
H 1.675 0.243 -0.934

Structure: CCO[C@H]1CC[C@H]2N[C@H](O)N[C@H]2C1

31
C9H18N2O2
O 1.710 -0.710 -0.249
H -1.814 3.601 0.847
C 0.503 -1.076 -0.906
N -1.237 2.328 -0.776
C 2.589 -1.795 -0.028
H -0.175 -0.458 1.789
C -0.526 1.108 -0.398
H 2.119 -2.553 0.606
H -1.332 -2.104 -0.526
C -2.107 2.683 0.338
H -2.913 1.408 1.698
H 4.548 -2.071 0.801
O -3.420 2.927 -0.129
H -1.736 -1.279 1.768
H 0.710 0.676 -2.127
H 3.594 -0.811 1.593
H -0.622 3.087 -1.028
C -0.064 0.205 -1.520
H -2.377 0.076 -0.236
C -0.994 -0.779 1.144
H 2.829 -2.270 -0.987
H 0.742 -1.784 -1.709
H -0.908 -0.037 -2.169
C -1.581 0.425 0.442
N -2.016 1.552 1.256
H 4.307 -0.509 0.006
H -0.022 -2.615 0.514
H 0.327 1.324 0.255
H -3.487 2.449 -0.961
C -0.485 -1.738 0.061
C 3.837 -1.263 0.634

Structure: CCO[C@H]1CC[C@H]2N[C@H](O)N[C@@H]2C1

31
C9H18N2O2
C 0.096 2.698 2.824
N -1.364 -0.365 -2.122
H 2.649 -1.135 -0.390
C -0.489 -0.209 -0.963
H 1.661 2.901 1.351
C 0.785 -1.826 0.438
H 1.148 -2.850 0.533
H 0.030 2.795 0.678
C 1.965 -0.847 0.412
H 0.687 -1.814 -1.690
H 0.347 1.784 -1.206
C 0.687 2.410 1.464
H -2.039 0.379 -2.230
C 0.013 -1.633 -0.845
H 1.268 0.494 -1.966
H -3.917 -2.091 -1.558
H -1.682 -2.534 -0.177
C 0.673 0.750 -1.085
H -0.872 2.212 2.924
H 0.751 2.326 3.608
O -3.313 -1.398 -1.287
H -0.039 3.771 2.958
H 0.144 -1.614 1.297
H 2.441 1.221 0.067
C 1.541 0.602 0.174
H -2.238 -2.116 -2.874
O 0.848 1.011 1.346
H 2.520 -0.889 1.348
H -1.052 0.033 -0.052
C -2.059 -1.625 -1.918
N -1.190 -2.441 -1.059

Structure: CCO[C@H]1CC[C@H]2N[C@@H](O)N[C@@H]2C1

16
C6H8N2
H -2.625 -0.981 0.897
C -0.637 0.025 0.868
N 2.232 0.787 -1.365
H -0.770 -1.424 2.541
H -1.530 -1.511 -0.463
N 0.090 1.295 -1.160
H -0.807 1.699 -1.362
H 2.303 -0.493 0.356
C 0.373 0.439 -0.118
C -0.514 -1.332 1.497
C 1.236 1.469 -1.872
H 1.283 2.100 -2.743
H 0.304 -1.953 1.167
C 1.701 0.143 -0.269
H -1.019 0.809 1.508
C -1.619 -1.070 0.517

Structure: c1ncc(C2CC2)[nH]1

38
C11H15F3N4O2S3
H 1.977 1.284 0.273
C 0.463 2.255 -1.699
N 4.759 -4.269 2.426
F -3.278 3.493 0.847
C 0.932 1.046 0.471
H -0.059 3.361 1.767
C 3.241 -2.766 1.306
H 3.550 -4.211 4.115
H -1.680 1.713 0.974
C 2.560 -1.871 0.327
N 2.817 -3.018 2.520
S 4.695 -3.570 0.940
N 1.418 -1.329 0.799
H 0.770 1.103 1.550
O 3.033 -1.689 -0.781
N -0.765 -0.666 0.315
S 0.267 3.715 0.517
H 1.183 -1.501 1.765
C -2.512 -1.740 -2.229
H -0.225 2.918 -2.219
C -1.419 1.622 -0.083
H 0.493 1.305 -2.228
H 1.461 2.692 -1.728
F -4.043 3.637 -1.162
C 0.042 2.067 -0.241
S -1.692 -0.137 -2.265
C 0.637 -0.385 0.039
H -1.899 -2.499 -1.747
H -2.690 -0.093 -0.124
H 0.903 -0.535 -1.011
H -3.479 -1.666 -1.734
C -1.681 0.153 -0.453
H -2.667 -2.035 -3.264
O -2.245 2.495 -0.858
F -4.205 1.789 -0.062
H -0.954 -1.647 0.148
C 3.706 -3.868 3.104
C -3.416 2.846 -0.314

Structure: CS[C@H]1N[C@H](NC(=O)c2ncns2)C[C@](C)(S)[C@H]1OC(F)(F)F

38
C11H15F3N4O2S3
C -0.247 1.308 -1.662
H -1.326 -0.037 0.481
H 3.240 3.313 0.425
H -2.871 1.142 -2.648
O 0.265 -3.873 0.451
F -1.257 4.174 0.074
H 1.876 2.270 0.875
H -1.382 -0.192 -3.993
S -0.856 -0.988 -3.054
N 0.583 -1.722 1.150
N 0.782 -2.677 3.772
H -2.964 1.175 -0.885
H 2.228 -0.202 -0.029
S 0.500 -5.114 3.213
H 1.451 0.226 -2.279
C 0.840 -3.441 4.897
C 1.185 0.833 -1.405
C 0.462 -3.052 1.330
H 0.989 -2.981 5.862
H 1.583 3.817 0.040
C -1.238 0.124 -1.644
C -1.018 3.459 -1.013
N 1.263 0.078 -0.161
C -1.034 -0.675 -0.356
F -2.134 3.444 -1.754
H 0.664 -1.134 1.966
H -1.674 -1.558 -0.362
C -2.691 0.564 -1.743
O -0.629 2.238 -0.623
S 2.464 2.107 -1.443
C 0.410 -1.101 -0.143
H -3.328 -0.319 -1.764
C 0.596 -3.480 2.752
F -0.100 4.097 -1.743
C 2.251 2.968 0.132
N 0.712 -4.747 4.801
H 0.690 -1.853 -0.888
H -0.281 1.811 -2.628

Structure: CS[C@H]1N[C@@H](NC(=O)c2ncns2)C[C@](C)(S)[C@H]1OC(F)(F)F